## Acidities, computed (isolated molecules, 298.15 K, machine-learned potential, ±0.6 kcal/mol)

### NC(=O)C(NS(=O)(=O)C1OCCc2conc21)C(=O)n1cnnc1

ion formed: atom; deprotonation enthalpy (kcal/mol)
NC(=O)[C-](NS(=O)(=O)C1OCCc2conc21)C(=O)n1cnnc1: C; 318.1
NC(=O)C([N-]S(=O)(=O)C1OCCc2conc21)C(=O)n1cnnc1: N; 318.4
[NH-]C(=O)C(NS(=O)(=O)C1OCCc2conc21)C(=O)n1cnnc1: N; 328.7
NC(=O)C(NS(=O)(=O)[C-]1OCCc2conc21)C(=O)n1cnnc1: C; 338.3

### C#CCCC(C)Br

[C-]#CCCC(C)Br: C; 374.2